Computed bond dissociation enthalpies of ClC1CCC(Cl)CC1 (isolated molecules, 298.15 K, ±1.9 kJ/mol):

bond: radicals formed, bond dissociation enthalpy (kJ/mol)
C-Cl: [Cl] + ClC1CC[CH]CC1, 360.8
C-H: Cl[C]1CCC(Cl)CC1 + [H], 406.9
C-H: ClC1[CH]CC(Cl)CC1 + [H], 413.6